Calculated conformers (isolated molecules, atoms numbered as in the SMILES, hydrogens last, machine-learned potential, ±0.4 kJ/mol)

C=C(CCO)c1cncs1:

| conformer | shape | relative energy (kJ/mol) |
| --- | --- | --- |
| 1 | C1-C2-C3-C4 99°; C2-C3-C4-O5 -64°; C3-C4-O5-H17 56°; C1-C2-C6-C7 175° | 0.0 |
| 2 | C1-C2-C3-C4 106°; C2-C3-C4-O5 -64°; C3-C4-O5-H17 54°; C1-C2-C6-C7 -31° | 3.4 |
| 3 | C1-C2-C3-C4 104°; C2-C3-C4-O5 176°; C3-C4-O5-H17 179°; C1-C2-C6-C7 172° | 5.3 |
| 4 | C1-C2-C3-C4 112°; C2-C3-C4-O5 177°; C3-C4-O5-H17 -178°; C1-C2-C6-C7 -34° | 8.4 |
| 5 | C1-C2-C3-C4 114°; C2-C3-C4-O5 -65°; C3-C4-O5-H17 172°; C1-C2-C6-C7 -38° | 9.0 |

O=C(O)CNBr:

| conformer | shape | relative energy (kJ/mol) |
| --- | --- | --- |
| 1 | O1-C2-O3-H7 -1°; O1-C2-C4-N5 -19°; C2-C4-N5-Br6 -72° | 0.0 |
| 2 | O1-C2-O3-H7 1°; O1-C2-C4-N5 24°; C2-C4-N5-Br6 -162° | 4.8 |
| 3 | O1-C2-O3-H7 -2°; O1-C2-C4-N5 148°; C2-C4-N5-Br6 -63° | 5.2 |
| 4 | O1-C2-O3-H7 179°; O1-C2-C4-N5 -164°; C2-C4-N5-Br6 83° | 9.3 |
| 5 | O1-C2-O3-H7 1°; O1-C2-C4-N5 -146°; C2-C4-N5-Br6 -173° | 9.7 |

N#C[C@@H](CCCl)c1ccc(N)cc1:

| conformer | shape | relative energy (kJ/mol) |
| --- | --- | --- |
| 1 | C2-C3-C4-C5 -178°; C3-C4-C5-Cl6 63°; C2-C3-C7-C8 138°; C9-C10-N11-H21 -25° | 0.0 |
| 2 | C2-C3-C4-C5 -59°; C3-C4-C5-Cl6 -64°; C2-C3-C7-C8 151°; C9-C10-N11-H21 -27° | 1.5 |
| 3 | C2-C3-C4-C5 63°; C3-C4-C5-Cl6 179°; C2-C3-C7-C8 -22°; C9-C10-N11-H21 157° | 5.8 |
| 4 | C2-C3-C4-C5 -59°; C3-C4-C5-Cl6 -177°; C2-C3-C7-C8 150°; C9-C10-N11-H21 -27° | 7.0 |
| 5 | C2-C3-C4-C5 -175°; C3-C4-C5-Cl6 179°; C2-C3-C7-C8 134°; C9-C10-N11-H21 27° | 8.3 |

CN(C)[C@@H]1CO[C@@H](N(C)C)C1:

| conformer | shape | relative energy (kJ/mol) |
| --- | --- | --- |
| 1 | C1-N2-C4-C5 -61°; O6-C7-N8-C9 -65° | 0.0 |
| 2 | C1-N2-C4-C5 -66°; O6-C7-N8-C9 -53° | 6.1 |
| 3 | C1-N2-C4-C5 53°; O6-C7-N8-C9 -70° | 6.3 |
| 4 | C1-N2-C4-C5 -51°; O6-C7-N8-C9 -71° | 9.9 |
| 5 | C1-N2-C4-C5 -62°; O6-C7-N8-C9 66° | 10.4 |

O=Cc1ccc(Br)s1:

| conformer | shape | relative energy (kJ/mol) |
| --- | --- | --- |
| 1 | O1-C2-C3-C4 179° | 0.0 |
| 2 | O1-C2-C3-C4 0° | 5.8 |

CC(=O)[C@@H]1CC[C@@H]2CSC[C@@H]([Si](C)(C)C)C[C@@H]21:

| conformer | shape | relative energy (kJ/mol) |
| --- | --- | --- |
| 1 | C1-C2-C4-C5 -96°; C10-C11-Si12-C13 72° | 0.0 |
| 2 | C1-C2-C4-C5 -169°; C10-C11-Si12-C13 54° | 0.4 |
| 3 | C1-C2-C4-C5 6°; C10-C11-Si12-C13 58° | 8.8 |
| 4 | C1-C2-C4-C5 37°; C10-C11-Si12-C13 72° | 9.9 |